# (AgAu)2 clusters (machine-learned potential, ±0.05 eV), computed

| isomer | shape | neighbours per atom | relative energy (eV) |
| --- | --- | --- | --- |
| A | flat | 2.5 | 0.0 |
| B | flat | 2.5 | 0.6 |
| C | flat | 2.0 | 0.7 |
| D | flat | 2.5 | 1.3 |

Isomer A (Å):
atom,x,y,z
Au,1.578,0.845,0.346
Ag,-1.064,0.652,0.361
Au,-2.291,-0.759,-1.516
Ag,0.351,-0.564,-1.532

Neighbours:
Ag: 2 with 1 Ag and 2 Au
Au: 2 with 2 Ag

Isomer B (Å):
4
Ag2Au2
Ag      0.062     -0.720     -1.171
Ag      1.789      1.005      0.200
Au     -0.724      0.719      0.815
Au     -2.504     -0.839     -0.331

Neighbours:
Ag: 1 with 1 Ag and 2 Au, 1 with 1 Ag and 1 Au
Au: 1 with 2 Ag and 1 Au, 1 with 1 Ag and 1 Au

Isomer C (Å):
4
Ag2Au2
Au     -2.409      2.494      1.502
Ag     -4.832      2.728      0.797
Ag     -0.929      1.120     -0.183
Au      0.179      2.055      1.966

Neighbours:
Ag: 1 with 1 Au, 1 with 2 Au
Au: 1 with 2 Ag and 1 Au, 1 with 1 Ag and 1 Au

---

# (KI)3 clusters (from a machine-learned potential, ±0.5 kcal/mol)

isomer,shape,neighbours per atom,relative energy (kcal/mol)
A,compact,2.7,0
B,flat,2.0,2
C,flat,2.0,17

Isomer A (Å):
I 0.654 3.318 -1.386
I 1.461 -1.647 -0.931
K 1.942 1.311 0.810
K -1.137 0.622 -1.221
K -0.037 -2.771 1.702
I -1.037 0.255 2.221

Neighbours:
I: 2 with 3 K, 1 with 2 K
K: 2 with 3 I, 1 with 2 I

Isomer B (Å):
I 0.013 1.609 -4.075
K 1.000 -1.449 -4.477
I -1.524 -0.281 1.290
K -1.202 1.891 -1.087
I 0.973 -4.042 -2.534
K -0.332 -3.126 0.288

Neighbours:
I: 3 with 2 K
K: 3 with 2 I

Isomer C (Å):
atom,x,y,z
K,2.749,1.666,-0.011
I,1.618,2.075,-2.995
K,-0.312,-2.909,3.239
I,-2.016,-4.586,5.212
K,-0.241,-0.480,-2.369
I,0.865,-0.954,0.721

Neighbours:
I: 1 with 2 K, 1 with 1 K, 1 with 3 K
K: 3 with 2 I

---

# (TlF)6 clusters (±0.5 kcal/mol)

| isomer | shape | neighbours per atom | relative energy (kcal/mol) |
| --- | --- | --- | --- |
| A | compact | 3.0 | 0 |
| B | compact | 2.7 | 1 |
| C | compact | 2.5 | 1 |
| D | compact | 2.5 | 2 |
| E | round | 2.3 | 4 |

Isomer A (Å):
Tl 2.586 0.002 -0.337
F 1.032 1.803 0.027
Tl -1.304 2.259 -0.315
F -2.093 0.010 0.023
Tl -1.312 -2.235 -0.348
F 1.025 -1.794 0.015
F 2.079 -0.007 2.061
Tl 1.297 2.239 2.424
F -1.045 1.800 2.078
Tl -2.604 -0.002 2.418
F -1.062 -1.813 2.053
Tl 1.278 -2.251 2.409

Neighbours:
F: 6 with 3 Tl
Tl: 6 with 3 F

Isomer B (Å):
atom,x,y,z
Tl,-1.055,1.247,-0.845
F,-1.903,0.526,3.293
Tl,-3.701,0.405,1.746
Tl,-0.861,-2.540,-1.104
Tl,-0.606,2.437,2.738
Tl,-0.412,-1.352,2.482
F,-2.323,2.233,1.111
Tl,2.234,-0.512,-0.112
F,-1.909,-0.825,0.443
F,0.441,0.719,1.192
F,0.436,-0.630,-1.659
F,0.854,-2.337,0.525

Neighbours:
F: 4 with 3 Tl, 2 with 2 Tl
Tl: 4 with 3 F, 2 with 2 F

Isomer C (Å):
atom,x,y,z
Tl,-0.100,0.998,-2.776
F,2.425,-0.337,0.856
F,-0.075,-1.820,0.310
Tl,0.199,0.197,1.583
Tl,2.950,1.107,-0.890
Tl,2.127,-2.566,-0.361
Tl,0.894,-2.247,-3.944
Tl,-1.666,-2.830,-1.180
F,1.832,-0.642,-2.279
F,-1.032,-1.191,-2.859
F,0.460,-3.524,-2.049
F,0.547,1.375,-0.515

Neighbours:
F: 3 with 2 Tl, 3 with 3 Tl
Tl: 4 with 3 F, 1 with 2 F, 1 with 1 F

---

# (ZnS)2 clusters (from a machine-learned potential, ±0.5 kcal/mol)

| isomer | shape | neighbours per atom | relative energy (kcal/mol) |
| --- | --- | --- | --- |
| A | flat | 2.0 | 0 |
| B | flat | 1.5 | 32 |
| C | flat | 2.5 | 46 |
| D | flat | 2.0 | 51 |
| E | flat | 2.0 | 52 |
| F | flat | 1.5 | 61 |
| G | long | 1.5 | 64 |

Isomer A (Å):
4
Zn2S2
Zn      0.017      0.263      0.338
S       0.013     -0.149      2.520
S       0.004      2.420     -0.190
Zn     -0.002      2.007      1.992

Neighbours:
S: 2 with 2 Zn
Zn: 2 with 2 S

Isomer B (Å):
atom,x,y,z
S,-2.935,-2.699,-2.106
Zn,-2.099,-2.335,0.938
Zn,-3.774,-3.599,-0.204
S,-1.481,-1.598,-1.113

Neighbours:
S: 2 with 1 S and 1 Zn
Zn: 2 with 1 S

Isomer C (Å):
S (-0.64, 0.85, 0.21); Zn (-2.04, -1.00, 0.51); Zn (1.52, 0.66, -0.68); S (0.12, -1.19, -0.39)

Neighbours:
S: 2 with 1 S and 2 Zn
Zn: 2 with 2 S